Distorted molecules, computed positions (bohr) and forces (hartree/bohr, ±0.00018). Atoms in the order of the SMILES, hydrogens last

## C1=C([C@H]2CO2)[C@@H](Cc2ccccc2)CC1

Energy above the relaxed shape: 0.0256 hartree

atom x y z Fx Fy Fz
C1 0.151 -0.591 3.715 -0.0003 0.0005 0.0005
C2 -0.552 -2.470 2.184 0.0002 -0.0003 -0.0001
C3 -2.958 -3.881 2.267 -0.0003 -0.0003 0.0001
C4 -5.328 -2.730 3.092 0.0001 -0.0002 0.0000
O5 -4.877 -3.163 0.462 0.0001 0.0000 0.0000
C6 1.436 -3.020 0.208 0.0007 -0.0003 0.0001
C7 0.641 -2.132 -2.461 0.0044 -0.0012 -0.0014
C8 0.391 0.690 -2.698 -0.0431 -0.0046 0.0160
C9 -2.017 1.783 -1.884 0.1700 0.1235 -0.0700
C10 -2.004 4.538 -2.064 -0.0214 -0.0421 0.0104
C11 0.028 5.976 -2.915 -0.0012 -0.0098 0.0011
C12 2.228 4.771 -3.695 0.0009 -0.0001 -0.0005
C13 2.400 2.150 -3.592 -0.0086 0.0024 0.0030
C14 3.771 -1.635 1.273 -0.0007 -0.0001 0.0003
C15 2.723 0.417 3.051 0.0005 -0.0002 0.0005
H16 -1.001 0.169 5.225 0.0002 -0.0002 -0.0003
H17 -2.788 -5.919 2.442 -0.0001 0.0004 -0.0001
H18 -6.787 -3.903 3.916 0.0001 0.0001 0.0000
H19 -5.331 -0.760 3.643 0.0000 0.0001 0.0001
H20 1.782 -5.054 0.079 -0.0001 0.0001 0.0000
H21 2.058 -2.804 -3.800 0.0005 -0.0011 -0.0002
H22 -1.148 -3.032 -2.948 0.0000 -0.0002 -0.0002
H23 -3.408 0.799 -1.312 -0.0996 -0.0704 0.0408
H24 -3.734 5.460 -1.490 0.0003 0.0048 -0.0003
H25 -0.111 8.011 -2.991 -0.0013 -0.0001 0.0004
H26 3.806 5.866 -4.392 0.0001 0.0001 0.0000
H27 4.112 1.222 -4.222 -0.0012 -0.0007 0.0006
H28 4.976 -0.865 -0.205 0.0001 0.0001 -0.0002
H29 4.894 -2.967 2.371 0.0001 -0.0001 0.0000
H30 2.545 2.242 2.100 -0.0001 0.0001 -0.0002
H31 3.916 0.702 4.708 -0.0003 -0.0001 -0.0004

Bond to hydrogen, length, relaxed length, force on H away from its neighbour:
C1–H16 2.046 2.046 -0.0004
C3–H17 2.053 2.053 -0.0004
C4–H18 2.045 2.045 -0.0001
C4–H19 2.046 2.046 0.0001
C6–H20 2.067 2.067 -0.0001
C7–H21 2.062 2.062 0.0008
C7–H22 2.061 2.061 0.0001
C9–H23 1.797 2.045 0.1286
C10–H24 2.043 2.043 0.0018
C11–H25 2.041 2.041 0.0000
C12–H26 2.043 2.043 0.0001
C13–H27 2.047 2.047 -0.0009
C14–H28 2.057 2.057 0.0002
C14–H29 2.059 2.059 0.0001
C15–H30 2.066 2.066 0.0002
C15–H31 2.062 2.062 -0.0005

## C=C/C=C(\C(=O)C1CCC1)C1CCC1

Energy above the relaxed shape: 0.0223 hartree

atom x y z Fx Fy Fz
C1 -7.911 -0.755 2.170 0.0000 0.0001 0.0000
C2 -5.833 -0.513 0.745 0.0002 0.0001 -0.0004
C3 -3.340 -1.076 1.747 -0.0002 0.0000 0.0004
C4 -1.097 -0.888 0.553 0.0003 0.0007 -0.0001
C5 -0.913 0.003 -2.125 -0.0010 0.0003 -0.0033
O6 -2.509 -0.494 -3.706 0.0004 -0.0004 0.0011
C7 1.314 1.658 -2.760 0.0125 -0.0021 -0.0190
C8 1.360 4.321 -1.514 -0.0035 -0.0053 -0.0153
C9 2.330 5.375 -4.057 0.0087 -0.0147 -0.0138
C10 1.499 2.850 -5.540 -0.1167 0.0799 0.1369
C11 1.341 -1.462 1.877 -0.0001 -0.0003 0.0000
C12 1.337 -2.873 4.430 0.0001 -0.0004 0.0000
C13 3.780 -4.224 3.584 0.0003 0.0002 0.0003
C14 3.069 -3.594 0.829 -0.0003 -0.0001 -0.0003
H15 -7.796 -1.393 4.109 0.0000 -0.0001 0.0002
H16 -9.764 -0.330 1.428 -0.0001 0.0000 -0.0001
H17 -5.979 0.090 -1.199 0.0000 0.0000 0.0001
H18 -3.313 -1.655 3.716 0.0000 -0.0001 -0.0002
H19 3.073 0.657 -2.366 -0.0003 -0.0008 0.0037
H20 2.535 4.576 0.153 0.0005 -0.0004 -0.0012
H21 -0.552 4.965 -1.098 0.0002 0.0001 0.0000
H22 4.385 5.474 -4.080 0.0012 0.0033 0.0026
H23 1.563 7.173 -4.688 -0.0006 -0.0014 -0.0017
H24 2.532 2.105 -6.822 0.0710 -0.0504 -0.0856
H25 -0.556 3.164 -6.076 0.0275 -0.0086 -0.0044
H26 2.468 0.259 2.064 0.0002 0.0002 0.0000
H27 -0.226 -4.211 4.523 0.0000 0.0000 0.0000
H28 1.378 -1.753 6.153 -0.0001 0.0001 0.0001
H29 5.456 -3.186 4.177 -0.0002 -0.0001 0.0000
H30 4.000 -6.203 4.088 0.0000 0.0000 0.0000
H31 4.576 -3.074 -0.470 0.0000 0.0000 0.0000
H32 1.929 -5.089 -0.014 0.0001 0.0001 0.0002

Bond to hydrogen, length, relaxed length, force on H away from its neighbour:
C1–H15 2.045 2.045 0.0002
C1–H16 2.041 2.041 0.0001
C2–H17 2.041 2.041 -0.0001
C3–H18 2.053 2.053 -0.0002
C7–H19 2.062 2.062 0.0008
C8–H20 2.055 2.055 -0.0007
C8–H21 2.060 2.060 -0.0002
C9–H22 2.058 2.058 0.0013
C9–H23 2.054 2.054 -0.0005
C10–H24 1.807 2.054 0.1221
C10–H25 2.147 2.054 -0.0265
C11–H26 2.066 2.066 0.0003
C12–H27 2.060 2.060 0.0000
C12–H28 2.055 2.055 0.0001
C13–H29 2.059 2.059 -0.0002
C13–H30 2.054 2.054 0.0000
C14–H31 2.056 2.056 0.0000
C14–H32 2.060 2.060 -0.0002

## O=C1[C@@H](CF)CC[C@H]1CF

Energy above the relaxed shape: 0.0082 hartree

atom x y z Fx Fy Fz
O1 -4.136 1.109 1.084 0.0204 -0.0048 -0.0030
C2 -1.907 0.493 0.981 -0.0496 -0.0054 0.0096
C3 -0.988 -2.192 1.087 0.0170 -0.0199 -0.0012
C4 -1.556 -3.466 -1.424 -0.0332 0.0138 0.0007
F5 -0.724 -5.913 -1.469 0.0044 -0.0037 0.0010
C6 1.899 -1.930 1.536 -0.0117 -0.0156 -0.0183
C7 2.463 0.522 0.214 0.0289 0.0228 0.0004
C8 0.233 2.253 0.772 0.0203 0.0231 0.0061
C9 -0.273 4.354 -1.087 0.0150 -0.0007 -0.0105
F10 -0.520 3.285 -3.479 -0.0002 -0.0013 -0.0038
H11 -1.967 -3.284 2.514 -0.0020 0.0015 0.0055
H12 -3.642 -3.430 -1.710 0.0130 -0.0049 0.0032
H13 -0.791 -2.417 -2.988 0.0109 0.0009 -0.0082
H14 2.270 -1.722 3.531 0.0033 -0.0040 0.0061
H15 3.021 -3.502 0.689 -0.0108 0.0093 0.0127
H16 4.280 1.280 0.924 -0.0094 0.0007 -0.0070
H17 2.639 0.333 -1.825 0.0003 -0.0047 -0.0009
H18 0.511 3.181 2.620 -0.0030 -0.0050 -0.0022
H19 -2.020 5.315 -0.714 -0.0073 0.0041 0.0060
H20 1.303 5.713 -1.215 -0.0064 -0.0060 0.0038

Bond to hydrogen, length, relaxed length, force on H away from its neighbour:
C3–H11 2.046 2.058 0.0040
C4–H12 2.106 2.056 -0.0134
C4–H13 2.033 2.062 0.0109
C6–H14 2.040 2.061 0.0062
C6–H15 2.109 2.054 -0.0178
C7–H16 2.093 2.055 -0.0103
C7–H17 2.055 2.061 0.0014
C8–H18 2.087 2.070 -0.0046
C9–H19 2.028 2.057 0.0093
C9–H20 2.085 2.059 -0.0090

## COC[C@H]1CC[C@@H]1[C@@H]1CO1

Energy above the relaxed shape: 0.1219 hartree

atom x y z Fx Fy Fz
C1 -0.114 -4.041 -5.272 -0.0885 0.1038 -0.0539
O2 0.093 -1.902 -3.680 0.0093 -0.0147 0.0120
C3 1.127 -2.749 -1.336 0.0089 -0.0430 -0.0120
C4 1.570 -0.480 0.432 0.0303 -0.0711 -0.0352
C5 3.045 1.723 -0.664 -0.0668 0.0086 0.0997
C6 0.860 3.490 1.115 0.0302 0.0105 -0.1357
C7 -0.638 1.013 0.880 -0.0742 0.0834 0.0106
C8 -2.409 0.727 2.981 -0.0427 -0.0495 0.0384
C9 -3.054 2.556 5.011 -0.0572 0.0786 -0.0393
O10 -1.266 0.997 5.448 0.0783 -0.0982 0.0322
H11 1.467 -4.775 -5.925 0.0854 -0.0361 -0.0157
H12 -0.969 -3.079 -7.185 0.0125 -0.0291 0.0442
H13 -1.390 -5.375 -4.591 -0.0216 -0.0246 0.0141
H14 2.917 -3.853 -1.869 -0.0127 0.0209 0.0139
H15 -0.145 -4.441 -0.659 0.0151 0.0370 0.0024
H16 2.593 -1.214 2.054 -0.0081 0.0034 0.0097
H17 4.811 1.911 0.013 0.0633 0.0061 0.0154
H18 2.800 1.968 -2.490 -0.0111 0.0146 -0.0863
H19 0.536 5.310 -0.254 -0.0064 -0.0432 0.0469
H20 1.705 3.802 2.811 0.0183 0.0145 0.0495
H21 -1.977 1.327 -0.703 0.0189 -0.0133 -0.0062
H22 -3.877 -0.906 2.941 0.0314 0.0239 -0.0010
H23 -2.307 4.413 4.749 -0.0080 0.0217 -0.0029
H24 -4.803 2.466 6.071 -0.0047 -0.0044 -0.0007

Bond to hydrogen, length, relaxed length, force on H away from its neighbour:
C1–H11 1.861 2.068 0.0923
C1–H12 2.306 2.052 -0.0534
C1–H13 1.968 2.069 0.0356
C3–H14 2.170 2.076 -0.0245
C3–H15 2.222 2.076 -0.0361
C4–H16 2.053 2.063 0.0024
C5–H17 1.901 2.055 0.0649
C5–H18 1.859 2.056 0.0882
C6–H19 2.300 2.055 -0.0612
C6–H20 1.920 2.057 0.0541
C7–H21 2.097 2.062 -0.0094
C8–H22 2.196 2.052 -0.0387
C9–H23 2.019 2.047 0.0174
C9–H24 2.047 2.044 0.0038